Computed bond lengths and angles (isolated molecules, atoms numbered as in the SMILES, hydrogens last):

CS[C@]1(S(=O)(=O)[C@H]2CCSC2)CCC[C@@H]1[P@@](C)CNN

bond: length (Å)
C1-S2: 1.807
S2-C3: 1.816
C3-S4: 1.837
S4=O5: 1.440
S4=O6: 1.441
S4-C7: 1.791
C7-C8: 1.522
C8-C9: 1.524
C9-S10: 1.825
S10-C11: 1.822
C3-C12: 1.544
C12-C13: 1.524
C13-C14: 1.525
C14-C15: 1.544
C15-P16: 1.861
P16-C17: 1.835
P16-C18: 1.850
C18-N19: 1.455
N19-N20: 1.426
C15-C3: 1.566
C11-C7: 1.528

angle: value (degrees)
C1-S2-C3: 102.6
S2-C3-S4: 109.4
S2-C3-C12: 113.5
S2-C3-C15: 112.5
S4-C3-C12: 105.7
S4-C3-C15: 110.5
C12-C3-C15: 105.0
C3-S4-O5: 107.9
C3-S4-O6: 107.0
C3-S4-C7: 108.5
O5-S4-O6: 118.8
O5-S4-C7: 108.1
O6-S4-C7: 106.1
S4-C7-C8: 115.2

CS[C@]1(S(=O)(=O)[C@@H]2CCSC2)CCC[C@H]1[P@@](C)CNN

bond: length (Å)
C1-S2: 1.803
S2-C3: 1.815
C3-S4: 1.825
S4=O5: 1.437
S4=O6: 1.440
S4-C7: 1.801
C7-C8: 1.531
C8-C9: 1.521
C9-S10: 1.823
S10-C11: 1.826
C3-C12: 1.549
C12-C13: 1.530
C13-C14: 1.526
C14-C15: 1.532
C15-P16: 1.864
P16-C17: 1.834
P16-C18: 1.851
C18-N19: 1.455
N19-N20: 1.428
C15-C3: 1.561
C11-C7: 1.523

angle: value (degrees)
C1-S2-C3: 105.1
S2-C3-S4: 107.6
S2-C3-C12: 113.6
S2-C3-C15: 105.2
S4-C3-C12: 109.8
S4-C3-C15: 115.0
C12-C3-C15: 105.8
C3-S4-O5: 108.0
C3-S4-O6: 107.2
C3-S4-C7: 108.6
O5-S4-O6: 119.1
O5-S4-C7: 106.4
O6-S4-C7: 107.3
S4-C7-C8: 107.5

CS[C@]1(S(=O)(=O)c2nonc2C(=O)OCNC(C)=O)CN[C@H](C)C1

bond: length (Å)
C1-S2: 1.803
S2-C3: 1.802
C3-S4: 1.796
S4=O5: 1.437
S4=O6: 1.428
S4-C7: 1.773
C7:N8: 1.304
N8:O9: 1.356
O9:N10: 1.371
N10:C11: 1.301
C11-C12: 1.494
C12=O13: 1.201
C12-O14: 1.329
O14-C15: 1.459
C15-N16: 1.414
N16-C17: 1.376
C17-C18: 1.502
C17=O19: 1.216
C3-C20: 1.564
C20-N21: 1.448
N21-C22: 1.466
C22-C23: 1.510
C22-C24: 1.544
C24-C3: 1.545
C11:C7: 1.422

angle: value (degrees)
C1-S2-C3: 105.2
S2-C3-S4: 113.3
S2-C3-C20: 113.4
S2-C3-C24: 107.1
S4-C3-C20: 106.9
S4-C3-C24: 112.1
C20-C3-C24: 103.8
C3-S4-O5: 109.2
C3-S4-O6: 108.3
C3-S4-C7: 106.6
O5-S4-O6: 120.2
O5-S4-C7: 104.3
O6-S4-C7: 107.5
S4-C7-N8: 122.6

CS[C@]1(S(=O)(=O)c2nonc2C(=O)OCNC(C)=O)CN[C@@H](C)C1

bond: length (Å)
C1-S2: 1.804
S2-C3: 1.809
C3-S4: 1.795
S4=O5: 1.423
S4=O6: 1.437
S4-C7: 1.783
C7:N8: 1.304
N8:O9: 1.358
O9:N10: 1.370
N10:C11: 1.301
C11-C12: 1.495
C12=O13: 1.201
C12-O14: 1.329
O14-C15: 1.457
C15-N16: 1.414
N16-C17: 1.375
C17-C18: 1.503
C17=O19: 1.216
C3-C20: 1.544
C20-N21: 1.453
N21-C22: 1.472
C22-C23: 1.520
C22-C24: 1.554
C24-C3: 1.544
C11:C7: 1.423

angle: value (degrees)
C1-S2-C3: 105.6
S2-C3-S4: 108.3
S2-C3-C20: 113.8
S2-C3-C24: 105.8
S4-C3-C20: 112.8
S4-C3-C24: 112.1
C20-C3-C24: 103.8
C3-S4-O5: 110.6
C3-S4-O6: 108.6
C3-S4-C7: 104.7
O5-S4-O6: 120.9
O5-S4-C7: 107.0
O6-S4-C7: 103.6
S4-C7-N8: 122.7

CS[C@]1(S)CCC[C@H]1/N=C/[C@@H]1CCNC1

bond: length (Å)
C1-S2: 1.798
S2-C3: 1.812
C3-S4: 1.824
C3-C5: 1.532
C5-C6: 1.544
C6-C7: 1.546
C7-C8: 1.529
C8-N9: 1.442
N9=C10: 1.269
C10-C11: 1.501
C11-C12: 1.542
C12-C13: 1.553
C13-N14: 1.470
N14-C15: 1.462
C8-C3: 1.540
C15-C11: 1.530

angle: value (degrees)
C1-S2-C3: 100.7
S2-C3-S4: 113.0
S2-C3-C5: 115.5
S2-C3-C8: 107.6
S4-C3-C5: 107.0
S4-C3-C8: 112.0
C5-C3-C8: 101.2
C3-C5-C6: 104.5
C5-C6-C7: 106.0
C6-C7-C8: 105.0
C7-C8-N9: 114.5
C7-C8-C3: 103.7
N9-C8-C3: 111.9
C8-N9-C10: 117.6

CS[C@]1(S)CCC[C@H]1/N=C\[C@H]1CCNC1

bond: length (Å)
C1-S2: 1.799
S2-C3: 1.816
C3-S4: 1.818
C3-C5: 1.532
C5-C6: 1.540
C6-C7: 1.543
C7-C8: 1.534
C8-N9: 1.448
N9=C10: 1.273
C10-C11: 1.501
C11-C12: 1.556
C12-C13: 1.527
C13-N14: 1.459
N14-C15: 1.458
C8-C3: 1.542
C15-C11: 1.541

angle: value (degrees)
C1-S2-C3: 102.6
S2-C3-S4: 113.7
S2-C3-C5: 107.7
S2-C3-C8: 113.8
S4-C3-C5: 108.1
S4-C3-C8: 111.3
C5-C3-C8: 101.3
C3-C5-C6: 105.0
C5-C6-C7: 105.9
C6-C7-C8: 105.5
C7-C8-N9: 113.0
C7-C8-C3: 104.0
N9-C8-C3: 113.4
C8-N9-C10: 119.8